## Geometry (calculated, gas phase, Å, at the energy minimum)

18
C6H9NO2
C -0.312 0.490 -3.251
C 0.356 -0.027 -2.221
N -0.322 0.542 2.576
H -1.199 -1.355 -1.643
H -0.931 0.430 0.150
H 0.424 -1.924 -1.256
H 0.139 1.227 -3.900
O 0.961 0.253 2.069
H 1.371 0.293 -2.022
C -0.218 -1.042 -1.281
O 2.018 -0.585 0.345
C 0.953 -0.299 0.810
H -0.954 -1.197 0.759
H -1.129 1.300 4.236
H 0.754 1.183 4.221
C -0.378 -0.508 0.140
C -0.207 1.034 3.743
H -1.326 0.184 -3.475

Structure: C=CCCC(=O)ON=C

19
C7H8N2O2
O 0.796 -0.723 1.573
H -1.662 -1.586 0.894
C -3.425 -0.865 0.026
H 4.663 -1.043 -0.781
N 3.542 1.012 -3.026
H -0.046 1.941 0.471
C -1.676 0.616 1.019
H -3.802 -1.843 -0.233
C 0.733 0.003 0.633
N 2.858 -0.630 -0.013
H -1.460 0.638 2.088
C 3.749 -0.486 -0.920
C -0.391 0.927 0.257
C -2.255 -0.713 0.643
H -2.401 1.403 0.810
H -4.040 -0.012 -0.230
H -0.542 0.870 -0.821
O 1.743 0.141 -0.312
C 3.614 0.349 -2.079

Structure: C=CCCC(=O)O/N=C\C#N

21
C7H9NO4
C -0.567 -0.321 0.595
O 0.721 -3.532 -3.971
H 0.111 1.548 3.378
C 0.516 -2.342 -1.950
H -1.377 -1.594 -3.071
N -0.238 -1.514 -1.346
H 1.061 -0.343 1.973
O -1.043 -2.185 -3.762
O -1.579 0.118 0.150
H 1.743 2.277 1.621
C 0.013 -0.049 1.956
C 0.670 2.313 1.463
C -0.167 1.424 2.331
H -0.522 -0.691 2.659
C 0.085 -2.750 -3.323
H -0.889 3.134 0.313
H 1.427 -2.761 -1.542
H -1.219 1.688 2.230
C 0.176 3.090 0.501
O 0.260 -1.203 -0.087
H 0.820 3.695 -0.120

Structure: C=CCCC(=O)O/N=C/C(=O)O

25
C9H13NO2
C 2.767 0.360 -2.683
N -0.938 -0.552 0.367
H 0.425 -0.676 -1.729
H 2.625 -1.747 -2.465
H -1.242 1.115 2.525
H -4.252 0.827 1.845
O 2.186 0.861 0.339
H 2.826 1.308 -2.160
C -3.467 1.081 2.542
H 2.796 -0.603 -4.557
H -3.499 2.092 2.918
C 1.260 0.163 0.035
H 1.077 -1.835 -0.613
C -2.093 0.501 2.284
O 0.115 0.308 0.771
H -3.374 -0.980 3.338
H 2.970 1.236 -4.589
H 3.411 -0.928 -1.116
C 2.590 -0.860 -1.832
C 2.846 0.331 -4.012
H -2.619 0.270 4.426
C 1.270 -0.862 -1.067
C -1.946 -0.392 1.134
C -2.947 0.007 3.433
H -2.786 -1.026 0.867

Structure: C=CCCC(=O)O/N=C\C1CC1

21
C7H10FNO2
C 0.054 0.398 0.435
F -4.018 1.761 -3.119
H 2.758 -0.344 -0.302
H 2.133 0.034 2.125
O -1.234 0.280 -0.033
C 2.740 -1.127 0.446
H -2.703 3.046 -2.278
C -2.839 1.237 -1.167
H 4.106 -2.351 -0.594
H 0.062 -1.707 0.702
C 0.377 -0.823 1.256
H 1.990 -1.708 2.347
H -3.424 0.364 -0.895
C 1.853 -0.897 1.631
H -4.256 2.813 -1.431
N -1.627 1.387 -0.812
H 3.484 -3.015 1.015
C -3.456 2.320 -1.983
C 3.480 -2.221 0.278
O 0.768 1.330 0.229
H -0.248 -0.777 2.151

Structure: C=CCCC(=O)O/N=C/CF

21
C7H10FNO2
O 0.822 -1.625 -0.805
N -1.991 0.093 0.143
C 0.477 0.748 -0.593
C 2.867 0.522 0.163
C 3.673 1.359 0.815
H 2.175 0.364 -1.844
H 2.848 -0.527 0.435
H 4.313 1.016 1.614
H -3.456 -2.226 -0.475
H 2.116 1.992 -1.174
C 0.105 -0.707 -0.534
C -3.576 -1.758 0.501
F -4.907 -1.813 0.864
H -0.172 1.223 -1.330
C 1.950 0.939 -0.945
C -3.152 -0.326 0.457
H 3.717 2.410 0.559
O -1.178 -1.028 -0.148
H 0.233 1.216 0.360
H -2.988 -2.314 1.230
H -3.875 0.440 0.708

Structure: C=CCCC(=O)O/N=C\CF